**Reaction enthalpies from bond strengths (computed, gas phase, 298.15 K, bond dissociation enthalpies in kcal/mol, machine-learned potential, ±0.5 kcal/mol)**

CP(C)CC(=NO)S(C)(=O)=O + ammonia (N) → CP(C)CN + CS(=O)(=O)C=NO
Broken: C-C in CP(C)CC(=NO)S(C)(=O)=O 96.6, N-H in ammonia (N) 107.2
Formed: C-N in CP(C)CN 79.1, C-H in CS(=O)(=O)C=NO 105.9
ΔH = 203.8 - 185.0 = 18.8 kcal/mol